**Bond strengths (calculated, gas phase, 298.15 K, machine-learned potential, ±2 kJ/mol)**

Cc1ccc2nc(CN)[nH]c2c1

bond: radicals formed; bond dissociation enthalpy (kJ/mol)
- C-C: methyl radical, [CH3] + NCc1nc2cc[c]cc2[nH]1; 431.5
- C-C: Cc1ccc2n[c][nH]c2c1 + [CH2]N; 431.7
- C-N: [CH2]c1nc2ccc(C)cc2[nH]1 + amino radical, [NH2]; 314.8
- C-H: [CH2]c1ccc2nc(CN)[nH]c2c1 + hydrogen atom, [H]; 371.8
- C-H: Cc1[c]cc2nc(CN)[nH]c2c1 + hydrogen atom, [H]; 471.8
- C-H: Cc1c[c]c2nc(CN)[nH]c2c1 + hydrogen atom, [H]; 477.5
- C-H: Cc1ccc2nc([CH]N)[nH]c2c1 + hydrogen atom, [H]; 337.1
- N-H: Cc1ccc2nc(C[NH])[nH]c2c1 + hydrogen atom, [H]; 417.9
- N-H: Cc1ccc2c(c1)[N]C(CN)=N2 + hydrogen atom, [H]; 415.2
- C-H: Cc1[c]c2[nH]c(CN)nc2cc1 + hydrogen atom, [H]; 474.2

Cc1ccc2nc(Cc3ccccc3)[nH]c2c1

- C-C: methyl radical, [CH3] + [c]1ccc2nc(Cc3ccccc3)[nH]c2c1; 431.8
- C-C: Cc1ccc2n[c][nH]c2c1 + benzyl radical, [CH2]c1ccccc1; 408.6
- C-C: [CH2]c1nc2ccc(C)cc2[nH]1 + phenyl radical, [c]1ccccc1; 383.4
- C-H: [CH2]c1ccc2nc(Cc3ccccc3)[nH]c2c1 + hydrogen atom, [H]; 372.1
- C-H: Cc1[c]cc2nc(Cc3ccccc3)[nH]c2c1 + hydrogen atom, [H]; 472.1
- C-H: Cc1c[c]c2nc(Cc3ccccc3)[nH]c2c1 + hydrogen atom, [H]; 477.9
- C-H: Cc1ccc2nc([CH]c3ccccc3)[nH]c2c1 + hydrogen atom, [H]; 346.1
- C-H: Cc1ccc2nc(Cc3[c]cccc3)[nH]c2c1 + hydrogen atom, [H]; 471.2
- C-H: Cc1ccc2nc(Cc3c[c]ccc3)[nH]c2c1 + hydrogen atom, [H]; 471.3
- C-H: Cc1ccc2nc(Cc3cc[c]cc3)[nH]c2c1 + hydrogen atom, [H]; 472.6
- N-H: Cc1ccc2c(c1)[N]C(Cc1ccccc1)=N2 + hydrogen atom, [H]; 408.8
- C-H: Cc1[c]c2[nH]c(Cc3ccccc3)nc2cc1 + hydrogen atom, [H]; 474.4